# Geometry and vibrations (computed, gas phase, Å, at the energy minimum)

## COC(=O)[C@@H]1CN[C@@]2(F)CS[C@H](C)[C@]2(C)[C@@H]1CCO, C13H22FNO3S

Vibrational wavenumbers, cm⁻¹: 36, 63, 76, 95, 130, 144, 166, 172, 181, 197, 210, 217, 234, 252, 266, 284, 313, 322, 332, 354, 371, 388, 409, 421, 451, 455, 471, 498, 512, 567, 575, 594, 632, 670, 678, 721, 765, 780, 788, 808, 833, 865, 903, 933, 938, 967, 998, 1010, 1029, 1040, 1043, 1058, 1070, 1093, 1106, 1120, 1140, 1147, 1161, 1179, 1185, 1202, 1202, 1210, 1222, 1229, 1252, 1255, 1288, 1300, 1314, 1322, 1334, 1361, 1367, 1397, 1401, 1408, 1412, 1416, 1428, 1433, 1479, 1482, 1483, 1496, 1499, 1506, 1507, 1512, 1519, 1528, 1530, 1542, 1764, 3025, 3031, 3040, 3044, 3052, 3054, 3067, 3076, 3078, 3082, 3095, 3105, 3114, 3119, 3138, 3147, 3151, 3152, 3185, 3206, 3549, 3777
Zero-point energy: 220.6 kcal/mol
Entropy at 298.15 K (vibrations below 60 cm^-1 counted as 60): 574.7 J/(mol K)
Rotational constants (GHz): 0.658, 0.245, 0.213

41
COC(=O)[C@@H]1CN[C@@]2(F)CS[C@H](C)[C@]2(C)[C@@H]1CCO
C -2.32 -2.62 -3.09
O -1.69 -2.30 -1.84
C -0.65 -1.46 -1.95
O -0.27 -1.02 -3.00
C 0.02 -1.17 -0.63
C -0.64 -1.81 0.59
N 0.24 -1.61 1.75
C 0.56 -0.26 2.03
F -0.62 0.46 2.39
C 1.51 -0.11 3.20
S 2.18 1.57 3.08
C 1.61 1.87 1.34
C 0.68 3.08 1.35
C 1.18 0.46 0.83
C 2.52 -0.23 0.49
C 0.24 0.35 -0.41
C -1.09 1.12 -0.36
C -1.84 1.22 -1.68
O -1.05 1.72 -2.74
H -3.12 -3.32 -2.84
H -1.61 -3.07 -3.77
H -2.73 -1.72 -3.54
H 1.00 -1.63 -0.75
H -0.74 -2.88 0.44
H -1.64 -1.40 0.74
H -0.13 -2.06 2.57
H 2.30 -0.85 3.13
H 0.97 -0.22 4.14
H 2.50 2.15 0.78
H 0.48 3.43 0.34
H -0.26 2.87 1.87
H 1.18 3.88 1.89
H 2.83 0.05 -0.52
H 3.30 0.09 1.18
H 2.46 -1.31 0.54
H 0.80 0.73 -1.27
H -0.90 2.13 -0.03
H -1.76 0.68 0.38
H -2.30 0.27 -1.96
H -2.65 1.93 -1.55
H -0.55 0.98 -3.10

## COC(=O)[C@@H]1CN[C@@H]2C[C@@H](CN)CN[C@@]21NC1CCCCC1, C16H30N4O2

Vibrational wavenumbers, cm⁻¹: 24, 35, 52, 62, 79, 85, 104, 117, 157, 164, 168, 178, 184, 207, 220, 227, 243, 259, 274, 303, 310, 339, 344, 374, 380, 408, 439, 448, 476, 482, 516, 560, 589, 624, 641, 668, 714, 727, 748, 768, 787, 796, 813, 815, 837, 862, 873, 902, 906, 914, 936, 940, 947, 962, 974, 995, 1004, 1029, 1045, 1050, 1061, 1069, 1080, 1089, 1105, 1116, 1122, 1123, 1132, 1142, 1156, 1171, 1180, 1185, 1204, 1206, 1216, 1218, 1225, 1236, 1259, 1280, 1288, 1290, 1293, 1301, 1314, 1331, 1338, 1342, 1349, 1357, 1371, 1372, 1374, 1378, 1386, 1387, 1403, 1412, 1415, 1422, 1427, 1449, 1478, 1484, 1484, 1490, 1492, 1496, 1496, 1499, 1502, 1506, 1508, 1511, 1512, 1512, 1660, 1779, 2956, 2970, 2973, 2998, 3010, 3014, 3018, 3021, 3033, 3043, 3052, 3053, 3056, 3062, 3064, 3064, 3071, 3073, 3077, 3078, 3083, 3094, 3104, 3145, 3180, 3508, 3517, 3561, 3567, 3592
Zero-point energy: 294.6 kcal/mol
Entropy at 298.15 K (vibrations below 60 cm^-1 counted as 60): 637.2 J/(mol K)
Rotational constants (GHz): 0.352, 0.227, 0.157

52
COC(=O)[C@@H]1CN[C@@H]2C[C@@H](CN)CN[C@@]21NC1CCCCC1
C 4.59 -0.16 -1.54
O 3.36 0.53 -1.77
C 2.48 0.44 -0.76
O 2.71 -0.18 0.25
C 1.23 1.23 -1.08
C 1.44 2.74 -0.85
N 0.08 3.29 -0.71
C -0.88 2.18 -0.63
C -2.03 2.45 0.33
C -1.57 2.46 1.78
C -2.71 2.69 2.75
N -3.76 1.67 2.64
C -0.82 1.16 2.06
N 0.31 1.07 1.16
C -0.04 0.95 -0.24
N -0.81 -0.25 -0.55
C -0.18 -1.55 -0.38
C 0.50 -2.07 -1.64
C 1.15 -3.44 -1.41
C 0.12 -4.45 -0.92
C -0.59 -3.94 0.34
C -1.21 -2.57 0.10
H 5.19 0.02 -2.43
H 4.41 -1.22 -1.41
H 5.08 0.23 -0.66
H 1.00 1.05 -2.13
H 1.97 3.20 -1.68
H 2.00 2.89 0.07
H -0.14 3.88 -1.50
H -1.31 1.97 -1.63
H -2.79 1.68 0.20
H -2.49 3.41 0.07
H -0.85 3.27 1.91
H -2.30 2.77 3.77
H -3.17 3.66 2.52
H -4.55 1.92 3.22
H -3.42 0.78 2.99
H -0.43 1.17 3.08
H -1.51 0.31 1.95
H 0.97 0.35 1.42
H -1.24 -0.17 -1.46
H 0.58 -1.45 0.40
H -0.25 -2.16 -2.43
H 1.25 -1.36 -2.00
H 1.94 -3.33 -0.65
H 1.63 -3.79 -2.32
H 0.59 -5.41 -0.72
H -0.62 -4.61 -1.71
H 0.14 -3.87 1.15
H -1.35 -4.65 0.66
H -2.00 -2.64 -0.65
H -1.68 -2.19 1.01